Reaction enthalpies from bond strengths (calculated, isolated molecules, 298.15 K, bond dissociation enthalpies in kJ/mol, machine-learned potential, ±3 kJ/mol)

CC(=O)Oc1ccncc1C(C)(C)C + O -> CC(C)(C)c1cnccc1O + CC(=O)O; broken C-O in CC(=O)Oc1ccncc1C(C)(C)C 406.2, O-H in O 496.4; formed C-O in CC(C)(C)c1cnccc1O 459.6, O-H in CC(=O)O 457.3; ΔH 902.6 - 916.9 = -14.3 kJ/mol

CSc1c[nH]c(Cc2ccccc2)n1 + S -> Sc1ccccc1 + CSc1c[nH]c(C)n1; broken C-C in CSc1c[nH]c(Cc2ccccc2)n1 379.6, S-H in S 380.5; formed C-S in Sc1ccccc1 366.4, C-H in CSc1c[nH]c(C)n1 372.6; ΔH 760.1 - 739.0 = 21.1 kJ/mol

C=COCC(=C)C(N)=O + CCl -> C=C(C)C(N)=O + C=COCCl; broken C-C in C=COCC(=C)C(N)=O 414.3, C-Cl in CCl 349.7; formed C-C in C=C(C)C(N)=O 421.1, C-Cl in C=COCCl 346.2; ΔH 764.0 - 767.3 = -3.3 kJ/mol

Cc1ccc(COC(=O)CC2CC2)cc1 + S -> O=C(S)CC1CC1 + Cc1ccc(CO)cc1; broken C-O in Cc1ccc(COC(=O)CC2CC2)cc1 418.9, S-H in S 380.5; formed C-S in O=C(S)CC1CC1 310.8, O-H in Cc1ccc(CO)cc1 440.0; ΔH 799.4 - 750.8 = 48.6 kJ/mol

O=[N+]([O-])C1CCOCC1 + [H][H] -> C1CCOCC1 + O=[NH+][O-]; broken C-N in O=[N+]([O-])C1CCOCC1 252.9, H-H in [H][H] 435.4; formed C-H in C1CCOCC1 414.4, N-H in O=[NH+][O-] 294.5; ΔH 688.3 - 708.9 = -20.6 kJ/mol